## Bonds broken and formed (computed, gas phase, 298.15 K, bond dissociation enthalpies in kJ/mol, from a machine-learned potential, ±2 kJ/mol)

Cc1cccc(CCCl)c1 + hydrogen sulfide, S -> SCCCl + toluene, Cc1ccccc1: ΔH 28.2 kJ/mol
  broken: C-C in Cc1cccc(CCCl)c1 429.3, S-H in hydrogen sulfide, S 380.5
  formed: C-S in SCCCl 311.2, C-H in toluene, Cc1ccccc1 470.4